Isomers, calculated (isolated molecules, 298.15 K):

C3H2ClNO4 (±0.4 kcal/mol):

| isomer | enthalpy above the lowest of these (kcal/mol) |
| --- | --- |
| O=C(Cl)CC(=O)[N+](=O)[O-] | 0.0 |
| O=C(CCl)C(=O)[N+](=O)[O-] | 15.6 |

C4H9BrOSi (±0.17 kcal/mol):

| isomer | enthalpy above the lowest of these (kcal/mol) |
| --- | --- |
| [SiH3][C@@H](Br)C[C@H]1CO1 | 0.0 |
| [SiH3][C@@H](Br)C[C@@H]1CO1 | 0.1 |

C15H20 (±0.2 kcal/mol):

| isomer | enthalpy above the lowest of these (kcal/mol) |
| --- | --- |
| C=C(/C=C/C(C)(C)C)Cc1ccccc1 | 0.0 |
| C=C(/C=C\C(C)(C)C)Cc1ccccc1 | 6.9 |

C10H14N2O3S (±0.3 kcal/mol):

| isomer | enthalpy above the lowest of these (kcal/mol) |
| --- | --- |
| C#COC(=O)[C@@]1(NC)SCC[C@@H]1NC(C)=O | 0.0 |
| C#COC(=O)[C@@]1(NC)SCC[C@H]1NC(C)=O | 0.3 |

C6H8F3N5O (±0.7 kcal/mol):

| isomer | enthalpy above the lowest of these (kcal/mol) |
| --- | --- |
| CC(=O)N[C@@H](N)c1n[nH]c(C(F)(F)F)n1 | 0.0 |
| CN(COC(F)(F)F)c1nnncc1N | 49.3 |
| CN(CC(F)(F)F)c1nncnc1NO | 68.2 |

C8H12OS (±0.2 kcal/mol):

| isomer | enthalpy above the lowest of these (kcal/mol) |
| --- | --- |
| OCC/C=C/C=C/C=C/S | 0.0 |
| OCC/C=C/C=C/C=C\S | 1.5 |
| OCC/C=C/C=C\C=C/S | 2.4 |